## Electron affinities of radicals, calculated (gas phase, 298.15 K, ±0.5 kcal/mol)

radical,anion,electron affinity (kcal/mol)
C#CC=C(C)C([CH2])=O,C#CC=C(C)C([CH2-])=O,50.9
[C]#CC=C(C)C(C)=O,[C-]#CC=C(C)C(C)=O,82.5